Geometry of OC[C@@]12CCCC[C@H]1CCCNC2, C11H21NO, computed (isolated molecules, Å, at the energy minimum):

34
OC[C@@]12CCCC[C@H]1CCCNC2
H 0.918 -3.828 -0.146
C -0.610 -0.148 0.122
H -0.402 0.727 -1.854
C 0.611 -2.880 0.298
H -0.420 1.097 1.861
C -1.336 -1.352 0.747
H 2.833 0.463 -0.092
H -2.377 1.382 -1.088
H -2.062 0.950 1.256
H 0.895 -2.915 1.354
C 0.913 -0.377 0.238
H -2.409 -1.214 0.601
H 0.334 2.753 -1.367
H -1.017 -0.916 -1.868
H 1.113 -0.444 1.317
C 1.336 -1.717 -0.366
H 1.135 -1.720 -1.442
C -1.064 0.031 -1.334
C 0.309 2.835 -0.277
N -0.991 2.348 0.212
H 0.367 3.901 -0.051
C -0.898 -2.702 0.191
H -1.153 -1.339 1.827
C 1.798 0.746 -0.302
H 1.719 0.795 -1.392
H 2.404 2.771 -0.004
H 2.417 -1.831 -0.253
C -1.024 1.082 0.945
H 1.532 2.113 1.360
H -1.405 3.056 0.799
H -1.415 -3.500 0.726
H -1.198 -2.789 -0.856
C 1.553 2.143 0.268
O -2.406 0.477 -1.427

Rotational constants (GHz): 1.180, 0.715, 0.543